Computed electron affinities of radicals (gas phase, 298.15 K, ±0.6 kcal/mol):

radical	anion	electron affinity (kcal/mol)
Fc1cc(-c2ccccc2)cc([S])n1	Fc1cc(-c2ccccc2)cc([S-])n1	67.0
N#Cc1cc(C(F)(F)F)cc(C([NH])=O)n1	N#Cc1cc(C(F)(F)F)cc(C([NH-])=O)n1	85.0
N#Cc1cc(C[NH])cc(-c2ccccc2)n1	N#Cc1cc(C[NH-])cc(-c2ccccc2)n1	39.7
N#Cc1cc(C[NH])cc(C2CC2)n1	N#Cc1cc(C[NH-])cc(C2CC2)n1	37.1
N#Cc1cc(C[O])nc(C2CC2)c1	N#Cc1cc(C[O-])nc(C2CC2)c1	59.2
N#Cc1cc([O])nc(CO)c1	N#Cc1cc([O-])nc(CO)c1	83.8
N#Cc1cc(O)nc(C[O])c1	N#Cc1cc(O)nc(C[O-])c1	61.1